Heats of reaction, calculated (isolated molecules, 298.15 K, from a machine-learned potential, ±0.03 eV)

reaction: type | ΔH (eV) | Gibbs energy of reaction (eV)
- C#CCCC(O)CF + chlorine, ClCl ⇌ C#CCCC(O)(Cl)CF + hydrogen chloride, Cl: chlorination of a saturated carbon | -1.418 | -1.378
- C#CCCC(O)CF ⇌ C#CCCC(=O)CF + hydrogen, [H][H]: loss of hydrogen from the alcohol | 0.769 | 0.357
- N#Cc1ccc(C2CCC(=O)N2)cc1 + methane, C ⇌ hydrogen cyanide, C#N + Cc1ccc(C2CCC(=O)N2)cc1: exchange of groups with methane | 0.366 | 0.317
- N#Cc1ccc(C2CCC(=O)N2)cc1 + chlorine, ClCl ⇌ N#Cc1ccc(C2CC(Cl)C(=O)N2)cc1 + hydrogen chloride, Cl: chlorination of a saturated carbon | -1.168 | -1.133
- CC(=O)OC(N)C(=O)NCCl + methane, C ⇌ CC(=O)OC(C)N + O=CNCCl: exchange of groups with methane | 0.291 | 0.169
- CC(=O)OC(N)C(=O)NCCl + water, O ⇌ CC(=O)OC(N)C(=O)O + NCCl: hydrolysis of the C(=O)-N bond | 0.184 | 0.153
- O=CCOC(=O)c1cccc(F)c1 + methylamine, CN ⇌ CN=CCOC(=O)c1cccc(F)c1 + water, O: imine formation with methylamine | -0.251 | -0.199
- O=CCOC(=O)c1cccc(F)c1 + chlorine, ClCl ⇌ O=CCOC(=O)c1ccc(Cl)c(F)c1 + hydrogen chloride, Cl: chlorination of the aromatic ring | -1.154 | -1.126
- CC(=O)NC1OC1c1ccccc1 + methane, C ⇌ ethane, CC + O=CNC1OC1c1ccccc1: exchange of groups with methane | 0.401 | 0.389
- CC(=O)NC1OC1c1ccccc1 + chlorine, ClCl ⇌ CC(=O)NC1OC1c1cccc(Cl)c1 + hydrogen chloride, Cl: chlorination of the aromatic ring | -1.228 | -1.212
- Nc1ncnc2c1CC(CO)C2 + chlorine, ClCl ⇌ Nc1ncnc2c1CC(CO)C2Cl + hydrogen chloride, Cl: chlorination of a saturated carbon | -1.265 | -1.229
- Nc1ncnc2c1CC(CO)C2 + methane, C ⇌ CC1Cc2ncnc(N)c2C1 + methanol, CO: exchange of groups with methane | 0.267 | 0.180